Heats of reaction, calculated (gas phase, 298.15 K, ±0.7 kcal/mol):

{"reaction": "C#Cc1cnc(Cl)cn1 + O[N+](=O)[O-] ⇌ C#Cc1cnc(Cl)c([N+](=O)[O-])n1 + O", "delta_h_kcal_per_mol": -20.8}
{"reaction": "C#Cc1cnc(Cl)cn1 + ClCl ⇌ C#Cc1ncc(Cl)nc1Cl + Cl", "delta_h_kcal_per_mol": -28.3}
{"reaction": "C#Cc1cnc(Cl)cn1 + O[N+](=O)[O-] ⇌ C#Cc1ncc(Cl)nc1[N+](=O)[O-] + O", "delta_h_kcal_per_mol": -21.2}
{"reaction": "C#Cc1cnc(F)cn1 + [H][H] ⇌ C=Cc1cnc(F)cn1", "delta_h_kcal_per_mol": -44.6}
{"reaction": "C#Cc1cnc(F)cn1 + ClCl ⇌ C#Cc1cnc(F)c(Cl)n1 + Cl", "delta_h_kcal_per_mol": -27.6}
{"reaction": "C#Cc1cnc(F)cn1 + O[N+](=O)[O-] ⇌ C#Cc1ncc(F)nc1[N+](=O)[O-] + O", "delta_h_kcal_per_mol": -20.9}
{"reaction": "C#Cc1cnc(N(C)C)cn1 + ClCl ⇌ C#Cc1cnc(N(C)CCl)cn1 + Cl", "delta_h_kcal_per_mol": -32.0}
{"reaction": "C#Cc1cnc(N(C)C)cn1 + [H][H] ⇌ C=Cc1cnc(N(C)C)cn1", "delta_h_kcal_per_mol": -43.6}
{"reaction": "C#Cc1cnc(N(C)C)cn1 + C ⇌ C#C + Cc1cnc(N(C)C)cn1", "delta_h_kcal_per_mol": 5.7}
{"reaction": "C#Cc1cnc(N(C)C)cn1 + O[N+](=O)[O-] ⇌ C#Cc1cnc(N(C)C)c([N+](=O)[O-])n1 + O", "delta_h_kcal_per_mol": -23.6}
{"reaction": "C#Cc1cnc(NC(C)=O)cn1 + ClCl ⇌ C#Cc1cnc(NC(C)=O)c(Cl)n1 + Cl", "delta_h_kcal_per_mol": -27.3}
{"reaction": "C#Cc1cnc(NC(C)=O)cn1 + O[N+](=O)[O-] ⇌ C#Cc1cnc(NC(C)=O)c([N+](=O)[O-])n1 + O", "delta_h_kcal_per_mol": -21.9}
{"reaction": "C#Cc1cnc(NC(C)=O)cn1 + ClCl ⇌ C#Cc1cnc(NC(=O)CCl)cn1 + Cl", "delta_h_kcal_per_mol": -25.9}
{"reaction": "C#Cc1cnc(NC(C)=O)cn1 + ClCl ⇌ C#Cc1ncc(NC(C)=O)nc1Cl + Cl", "delta_h_kcal_per_mol": -28.9}
{"reaction": "C#Cc1cnc(O)cn1 + [H][H] ⇌ C=Cc1cnc(O)cn1", "delta_h_kcal_per_mol": -44.2}
{"reaction": "C#Cc1cnc(O)cn1 + ClCl ⇌ C#Cc1cnc(O)c(Cl)n1 + Cl", "delta_h_kcal_per_mol": -28.3}
{"reaction": "C#Cc1cnc(O)cn1 + ClCl ⇌ C#Cc1ncc(O)nc1Cl + Cl", "delta_h_kcal_per_mol": -28.6}
{"reaction": "C#Cc1cnc(OC(C)=O)cn1 + C ⇌ C#Cc1cnc(OC=O)cn1 + CC", "delta_h_kcal_per_mol": 10.9}
{"reaction": "C#Cc1cnc(OC(C)=O)cn1 + ClCl ⇌ C#Cc1cnc(OC(=O)CCl)cn1 + Cl", "delta_h_kcal_per_mol": -22.1}
{"reaction": "C#Cc1cnc(OC(C)=O)cn1 + [H][H] ⇌ C=Cc1cnc(OC(C)=O)cn1", "delta_h_kcal_per_mol": -44.5}
{"reaction": "C#Cc1cnc(OC(C)=O)cn1 + ClCl ⇌ C#Cc1cnc(OC(C)=O)c(Cl)n1 + Cl", "delta_h_kcal_per_mol": -29.1}